Geometry and vibrations of O/N=C\[C@H](C[C@H](NO)c1nccnn1)Sc1ncon1, C9H11N7O3S (calculated, gas phase, Å, at the energy minimum)

Harmonic vibrations (cm^-1): 26, 34, 40, 44, 56, 76, 85, 105, 120, 150, 172, 205, 218, 244, 261, 269, 312, 346, 360, 376, 402, 417, 475, 502, 516, 554, 606, 609, 631, 661, 717, 720, 786, 809, 833, 876, 891, 902, 905, 915, 927, 956, 971, 982, 1003, 1030, 1045, 1057, 1071, 1096, 1106, 1128, 1154, 1164, 1202, 1224, 1244, 1264, 1270, 1297, 1321, 1327, 1342, 1354, 1380, 1394, 1396, 1406, 1452, 1464, 1496, 1518, 1573, 1575, 1602, 1696, 3053, 3081, 3100, 3110, 3177, 3180, 3210, 3275, 3460, 3839, 3841
Zero-point energy: 141.6 kcal/mol
Entropy at 298.15 K (vibrations below 60 cm^-1 counted as 60): 593.1 J/(mol K)
Rotational constants (GHz): 0.364, 0.295, 0.214

31
O/N=C\[C@H](C[C@H](NO)c1nccnn1)Sc1ncon1 C9H11N7O3S
H 4.66 0.30 -0.68
S -1.85 2.07 0.93
H -4.72 0.20 -2.35
C 0.72 1.48 0.03
N 2.88 0.91 -0.89
H 1.02 2.42 2.53
H -0.51 -3.76 -2.07
N -3.74 1.36 -0.87
C 1.19 -0.87 -0.58
N 0.86 -1.83 0.29
N 0.37 -1.95 -2.43
C -2.54 1.03 -0.28
C 0.29 1.61 2.49
C -3.90 0.37 -1.68
N 0.98 -0.90 -1.90
H -0.06 -3.67 0.42
C 0.24 -2.87 -0.24
N -2.00 -0.09 -0.70
C -0.01 -2.92 -1.61
H 0.19 1.51 -0.92
H 1.19 2.45 0.19
O -2.93 -0.54 -1.65
O -0.93 0.08 3.51
H -0.51 0.13 1.22
H 2.22 0.20 0.94
H 2.51 0.96 -1.84
C 1.81 0.40 -0.05
C -0.26 1.19 1.17
H -1.02 -0.23 4.41
N 0.01 1.10 3.63
O 3.86 -0.14 -0.99